## Geometry and vibrations (computed, isolated molecules, Å, at the energy minimum)

### CC(=O)NC/C=C\c1cccc(OC(C)=O)c1, C13H15NO3

Vibrational wavenumbers, cm⁻¹: 9, 59, 65, 74, 87, 95, 109, 126, 133, 144, 178, 217, 275, 283, 331, 339, 405, 434, 452, 456, 473, 525, 536, 583, 598, 622, 638, 665, 702, 720, 742, 775, 815, 882, 918, 929, 939, 950, 988, 989, 998, 1012, 1020, 1039, 1064, 1067, 1071, 1102, 1130, 1179, 1181, 1248, 1252, 1262, 1268, 1294, 1321, 1345, 1391, 1405, 1412, 1448, 1477, 1481, 1482, 1488, 1499, 1519, 1530, 1557, 1631, 1656, 1685, 1726, 1813, 3048, 3055, 3061, 3105, 3142, 3143, 3144, 3150, 3171, 3178, 3181, 3198, 3216, 3240, 3651
Zero-point energy: 682 kJ/mol
Entropy at 298.15 K (vibrations below 60 cm^-1 counted as 60): 552.0 J/(mol K)
Rotational constants (GHz): 0.559, 0.476, 0.303

32
CC(=O)NC/C=C\c1cccc(OC(C)=O)c1 C13H15NO3
H -3.2864 -1.9727 -2.5710
C -2.6680 -2.2686 -1.7313
H 1.7156 -2.1739 -2.5829
H -3.1354 -1.9435 -0.8018
O -2.2093 0.2224 0.7727
C 1.2238 1.2439 2.7210
H -2.5429 -3.3472 -1.6975
H -0.7137 1.8137 3.3772
C 2.0005 -0.0878 0.6945
C -1.9678 2.0493 -0.7550
C 2.9916 -0.9303 -1.3557
C 0.8274 -0.7766 0.3790
C 2.1572 0.7055 1.9193
C 3.0857 -0.1897 -0.1840
H -3.0479 2.1145 -0.8570
O -0.4303 -2.2076 -1.0238
H 4.0094 0.3199 0.0570
H -1.5814 1.4904 -1.6054
H -0.2588 2.6757 0.9922
C 0.7523 -1.5096 -0.7902
C 1.8138 -1.5976 -1.6750
H -0.0388 -0.7720 1.0207
H -0.7073 0.2491 2.6033
H 1.5896 1.7754 3.5907
O -1.0943 -0.5962 -2.4547
N -0.6966 1.8237 1.2920
C -0.2748 1.2469 2.5548
C -1.6541 1.2787 0.5003
C -1.3447 -1.5807 -1.8149
H -1.5418 3.0506 -0.7535
H 3.1888 0.8844 2.2024
H 3.8389 -0.9904 -2.0235

### CC(=O)NC/C=C\c1cccc(S)c1, C11H13NOS

Vibrational wavenumbers, cm⁻¹: 34, 66, 75, 102, 109, 115, 178, 196, 220, 273, 300, 326, 338, 413, 420, 448, 463, 468, 523, 565, 618, 641, 683, 695, 732, 748, 809, 880, 912, 919, 934, 965, 979, 989, 994, 1011, 1016, 1059, 1062, 1107, 1131, 1135, 1186, 1223, 1258, 1264, 1295, 1313, 1346, 1393, 1410, 1441, 1457, 1476, 1494, 1511, 1518, 1558, 1614, 1638, 1686, 1723, 2655, 3050, 3051, 3094, 3131, 3145, 3154, 3171, 3177, 3187, 3203, 3210, 3646
Zero-point energy: 570 kJ/mol
Entropy at 298.15 K (vibrations below 60 cm^-1 counted as 60): 492.0 J/(mol K)
Rotational constants (GHz): 0.724, 0.603, 0.402

27
CC(=O)NC/C=C\c1cccc(S)c1 C11H13NOS
C 0.6429 -1.6189 -2.0546
H 0.3024 1.0288 -1.9505
C 0.7332 2.6798 -0.0825
C 1.6903 -0.5627 -1.8078
H -2.9941 -1.5712 -0.5600
H 1.4210 3.4962 0.1198
C -0.4820 -0.1953 2.0390
H 0.0575 2.9593 -0.8879
H 2.3671 -0.8299 -0.9960
H 1.0401 -0.9394 0.7380
H 2.3036 -0.4684 -2.7047
H 0.1544 2.4954 0.8224
O 2.4588 1.0801 0.3301
C -0.4604 -1.8919 -1.3404
C -2.7510 -0.5931 1.3358
H -2.2126 0.4117 3.1594
C -0.0235 -0.8200 0.8817
H 0.7983 -2.2108 -2.9480
N 1.1295 0.7300 -1.4658
C -1.8542 -0.0788 2.2649
H -1.1216 -2.6504 -1.7448
C -0.9189 -1.2829 -0.0833
C 1.5297 1.4379 -0.3829
H 1.6575 0.6439 2.3904
H -3.8134 -0.5137 1.5183
C -2.2913 -1.1878 0.1678
S 0.6367 0.4522 3.2414

### CC(=O)Nc1cccc(/C=C\CBr)c1, C11H12BrNO

Vibrational wavenumbers, cm⁻¹: 28, 36, 39, 42, 80, 107, 128, 182, 236, 257, 298, 339, 370, 412, 466, 474, 534, 545, 566, 619, 626, 667, 683, 716, 779, 792, 824, 899, 909, 922, 932, 992, 998, 1003, 1013, 1026, 1053, 1058, 1110, 1167, 1189, 1199, 1240, 1260, 1268, 1276, 1344, 1354, 1404, 1436, 1444, 1479, 1492, 1498, 1527, 1577, 1633, 1658, 1686, 1764, 3053, 3111, 3126, 3153, 3168, 3170, 3174, 3182, 3188, 3200, 3258, 3628
Zero-point energy: 545 kJ/mol
Entropy at 298.15 K (vibrations below 60 cm^-1 counted as 60): 508.4 J/(mol K)
Rotational constants (GHz): 0.659, 0.288, 0.205

26
CC(=O)Nc1cccc(/C=C\CBr)c1 C11H12BrNO
H 3.9255 -1.6271 0.7571
C 3.7896 -1.9859 -0.2615
O 2.9346 -0.9566 -2.2439
C -0.2452 0.4629 0.2718
C -2.8527 0.7637 1.9505
H -2.7790 2.5683 0.9281
H 3.4133 -3.0078 -0.2205
C 2.8199 -1.1362 -1.0482
C -2.3728 1.5651 0.9878
H -0.0815 0.1337 1.2908
H 1.8100 -0.8548 0.6861
H -0.7194 1.7461 -3.3184
C -2.5228 -0.6704 2.1229
H -3.5756 1.1716 2.6452
C 0.5242 0.6013 -2.0146
C 0.6980 0.1455 -0.7078
C -1.5233 1.7075 -1.3368
H -3.3913 -1.2537 2.4082
H -2.0412 -1.1050 1.2548
Br -1.2635 -0.9416 3.6139
N 1.7978 -0.6230 -0.2921
H 1.2505 0.3555 -2.7695
H 4.7426 -1.9899 -0.7793
C -1.3684 1.2278 -0.0324
H -2.3802 2.3195 -1.5835
C -0.5892 1.3834 -2.3086